Computed positions (Å) and forces (eV/Å, ±0.009), distorted molecules. Atoms in the order of the SMILES, hydrogens last

**C=CC(=O)COC(C)=O**

Energy above the relaxed shape: 0.177 eV

atom x y z Fx Fy Fz
C1 -2.582 0.207 -1.894 1.216 0.079 0.404
C2 -1.916 1.131 -1.195 0.095 -0.118 0.474
C3 -0.603 0.891 -0.497 -1.393 -0.207 -1.438
O4 -0.103 1.769 0.128 0.856 1.207 1.155
C5 0.075 -0.428 -0.705 -0.068 -0.665 -0.294
O6 1.288 -0.498 0.015 0.565 0.360 -1.673
C7 1.200 -0.602 1.329 -2.192 -0.608 0.621
C8 2.475 -0.421 2.003 1.330 -0.766 0.785
O9 0.147 -0.854 1.882 0.470 0.226 -0.142
H10 -2.159 -0.773 -2.063 -0.164 -0.080 0.009
H11 -3.504 0.447 -2.337 -0.981 0.093 -0.492
H12 -2.333 2.127 -1.027 0.202 -0.317 -0.070
H13 -0.594 -1.225 -0.401 -0.095 -0.166 0.111
H14 0.272 -0.552 -1.788 0.277 0.062 0.673
H15 2.366 -0.829 3.020 0.182 0.430 -0.400
H16 2.735 0.631 2.015 0.051 0.114 0.092
H17 3.274 -0.975 1.481 -0.349 0.356 0.183

**O=N[C@H](CF)CC(=O)O**

Energy above the relaxed shape: 0.186 eV

atom x y z Fx Fy Fz
O1 0.892 -0.762 2.439 0.788 0.063 2.238
N2 0.533 -0.958 1.333 -0.148 -1.196 -1.196
C3 0.092 0.258 0.682 -0.423 1.828 -1.673
C4 -1.048 0.912 1.442 -0.317 -1.050 0.072
F5 -2.175 0.079 1.301 0.310 0.386 0.254
C6 -0.274 -0.104 -0.774 -0.677 0.147 1.116
C7 0.936 -0.467 -1.560 -0.873 0.082 0.043
O8 2.060 -0.218 -1.243 0.789 -0.039 0.013
O9 0.579 -1.073 -2.700 1.889 -0.633 -0.831
H10 0.934 0.976 0.665 -0.196 -0.423 0.148
H11 -1.312 1.866 1.027 -0.009 0.447 -0.259
H12 -0.822 1.017 2.510 -0.026 -0.148 -0.309
H13 -0.778 0.720 -1.285 0.085 0.038 0.091
H14 -0.992 -0.933 -0.765 0.248 0.138 -0.093
H15 1.454 -1.319 -3.121 -1.438 0.361 0.387

**C[S@](=O)[C@H]1NC(=O)[C@@H]1C1CCC1**

Energy above the relaxed shape: 6.745 eV

atom x y z Fx Fy Fz
C1 1.503 -1.120 -2.644 -0.415 4.506 1.175
S2 2.357 -1.346 -0.970 6.424 -2.956 -7.100
O3 2.952 -2.799 -1.138 -1.780 2.868 1.244
C4 1.008 -1.175 -0.179 -2.448 3.592 6.740
N5 1.373 -1.129 1.281 1.952 -6.483 0.019
C6 0.926 0.076 1.603 1.661 -0.817 0.193
O7 0.936 0.657 2.635 -0.497 1.248 1.286
C8 0.609 0.349 0.169 1.761 -3.214 2.314
C9 -0.716 0.582 0.091 -5.755 6.623 -0.767
C10 -1.433 2.044 0.777 -3.366 -5.074 -5.550
C11 -2.898 1.226 0.927 8.565 -1.568 0.621
C12 -1.831 0.006 0.768 -4.706 -6.494 1.634
H13 1.142 0.021 -2.742 0.949 -1.881 0.686
H14 0.530 -1.561 -2.698 0.032 -1.341 -0.250
H15 2.213 -1.133 -3.441 0.271 -1.067 -0.420
H16 0.174 -1.723 -0.321 -2.564 -2.125 -0.938
H17 1.862 -2.023 1.691 -1.393 2.680 -0.143
H18 1.273 1.050 -0.075 2.367 2.889 -2.118
H19 -0.987 0.697 -0.898 -0.830 0.289 -2.438
H20 -1.533 2.823 0.121 -0.068 1.841 -1.976
H21 -0.936 2.340 1.510 3.885 2.019 6.914
H22 -3.198 1.284 1.912 -1.890 0.412 1.262
H23 -3.203 1.517 0.013 -2.849 0.528 -2.308
H24 -1.604 -0.477 1.830 -0.395 1.200 -2.078
H25 -2.305 -0.992 0.088 1.088 2.324 1.997